# Bonds broken and formed, computed (gas phase, 298.15 K, bond dissociation enthalpies in kJ/mol, from a machine-learned potential, ±3 kJ/mol)

O=C(O)c1cccc(C(=O)CC(F)(F)F)c1 + OO → O=C(CC(F)(F)F)c1cccc(O)c1 + O=C(O)O; broken C-C in O=C(O)c1cccc(C(=O)CC(F)(F)F)c1 447.0, O-O in OO 209.5; formed C-O in O=C(CC(F)(F)F)c1cccc(O)c1 469.8, C-O in O=C(O)O 465.2; ΔH 656.5 - 935.0 = -278.5 kJ/mol

O=C(O)c1cccc(C(=O)CS)c1 + [H][H] → O=Cc1cccc(C(=O)O)c1 + CS; broken C-C in O=C(O)c1cccc(C(=O)CS)c1 324.0, H-H in [H][H] 435.4; formed C-H in O=Cc1cccc(C(=O)O)c1 382.0, C-H in CS 396.7; ΔH 759.4 - 778.7 = -19.3 kJ/mol

O=C(O)c1cccc(C(=O)Cc2ccccc2)c1 + Br → O=C(Br)Cc1ccccc1 + O=C(O)c1ccccc1; broken C-C in O=C(O)c1cccc(C(=O)Cc2ccccc2)c1 414.0, Br-H in Br 364.7; formed C-Br in O=C(Br)Cc1ccccc1 290.9, C-H in O=C(O)c1ccccc1 472.9; ΔH 778.7 - 763.8 = 14.9 kJ/mol

O=CCC(=O)c1cccc(C(=O)O)c1 + [H][H] → O=CCC=O + O=C(O)c1ccccc1; broken C-C in O=CCC(=O)c1cccc(C(=O)O)c1 411.7, H-H in [H][H] 435.4; formed C-H in O=CCC=O 372.6, C-H in O=C(O)c1ccccc1 472.9; ΔH 847.1 - 845.5 = 1.6 kJ/mol